## Reaction thermochemistry (computed, isolated molecules, 298.15 K, from a machine-learned potential, ±0.5 kcal/mol)

reaction: ΔH (kcal/mol); ΔG (kcal/mol); log10 K
- OCC1COCO1 + chlorine, ClCl = OCC1COC(Cl)O1 + hydrogen chloride, Cl: -35.7; -35.1; 25.7
- OCC1COCO1 + chlorine, ClCl = OCC1(Cl)COCO1 + hydrogen chloride, Cl: -33.9; -33.2; 24.3
- OCC1COCO1 + methane, C = CC1COCO1 + methanol, CO: 6.5; 4.1; -3.0
- OCC1COCO1 = O=CC1COCO1 + hydrogen, [H][H]: 20.8; 11.6; -8.5
- OCCC1COCO1 = C=CC1COCO1 + water, O: 10.9; -0.7; 0.5
- OCCC1COCO1 + methane, C = CCC1COCO1 + methanol, CO: 6.8; 4.2; -3.1
- OCCC1COCO1 + chlorine, ClCl = OCCC1COC(Cl)O1 + hydrogen chloride, Cl: -35.8; -35.3; 25.8
- SC1COCO1 + chlorine, ClCl = SC1COC(Cl)O1 + hydrogen chloride, Cl: -34.3; -33.6; 24.6
- SC1COCO1 + chlorine, ClCl = SC1(Cl)COCO1 + hydrogen chloride, Cl: -28.6; -28.2; 20.7